Conformers of CC(=O)c1ccc(C(C)(C)C)s1 (computed, gas phase, atoms numbered as in the SMILES, hydrogens last, ±0.1 kcal/mol):

conformer: shape | relative energy (kcal/mol)
1: C1-C2-C4-C5 0°; C6-C7-C8-C9 0° | 0.00
2: C1-C2-C4-C5 -180°; C6-C7-C8-C9 0° | 0.77
3: C1-C2-C4-C5 -179°; C6-C7-C8-C9 42° | 1.19